Calculated isomers (isolated molecules, 298.15 K)

**C5H5N3 (±0.4 kcal/mol)**

| isomer | ΔH relative to the lowest isomer listed (kcal/mol) |
| --- | --- |
| Cc1cc(C#N)n[nH]1 | 0.0 |
| N#CCc1cc[nH]n1 | 1.8 |
| C=Cc1cnncn1 | 26.8 |
| C#Cn1cnc(N)c1 | 36.6 |
| C#Cn1ncnc1C | 39.8 |
| c1cc2c(nn1)NC2 | 43.3 |
| CC#C/C=C/N=[N+]=[N-] | 72.2 |
| C#CC/C=C/N=[N+]=[N-] | 78.9 |

**C8H12ClNO2 (±0.2 kcal/mol)**

| isomer | ΔH relative to the lowest isomer listed (kcal/mol) |
| --- | --- |
| C=C[C@H](NC(C)=O)OC/C=C/Cl | 0.0 |
| C=C[C@H](NC(C)=O)OC/C=C\Cl | 0.3 |

**C6H13NO2S (±0.5 kcal/mol)**

| isomer | ΔH relative to the lowest isomer listed (kcal/mol) |
| --- | --- |
| CS(=O)(=O)C1CCNCC1 | 0.0 |
| C=CC[C@H](N)CS(C)(=O)=O | 12.4 |